**Calculated heats of reaction (isolated molecules, 298.15 K, ±0.6 kcal/mol)**

reaction: type; ΔH (kcal/mol); Gibbs energy of reaction (kcal/mol)
- CC(F)c1ccccc1 + methane (C) ⇌ ethane (CC) + fluoromethylbenzene (FCc1ccccc1): exchange of groups with methane; 7.8; 6.6